# Heats of reaction, computed (isolated molecules, 298.15 K, ±0.03 eV)

{"reaction": "CCC(N)C(=O)OCS(C)(=O)=O + methane, C → propane, CCC + CS(=O)(=O)COC(=O)CN", "type": "exchange of groups with methane", "delta_h_ev": 0.250, "gibbs_energy_of_reaction_ev": 0.124, "log10_k": -2.1}
{"reaction": "C=CCCC(C=C)C=C + water, O → C=CC(C=C)CCCCO", "type": "addition of water to the C=C bond", "delta_h_ev": -0.316, "gibbs_energy_of_reaction_ev": 0.147, "log10_k": -2.5}